**Proton affinities, computed (gas phase, 298.15 K, ±2 kJ/mol)**

O=Cc1cccc2ccc(CO)cc12

ion formed,atom,proton affinity (kJ/mol)
OCc1ccc2cccc(C=[OH+])c2c1,O,872.7
O=Cc1cccc2ccc(C[OH2+])cc12,O,808.1

O=Cc1cccc2ccc(Cl)cc12

ion formed,atom,proton affinity (kJ/mol)
[OH+]=Cc1cccc2ccc(Cl)cc12,O,853.0

O=Cc1cccc2ccc(O)cc12

ion formed,atom,proton affinity (kJ/mol)
Oc1ccc2cccc(C=[OH+])c2c1,O,871.0
O=Cc1cccc2ccc([OH2+])cc12,O,750.3